Conformers, calculated (gas phase, atoms numbered as in the SMILES, hydrogens last, ±0.1 kcal/mol)

CC(=O)C1C=COC=C1

conformer: shape | relative energy (kcal/mol)
- 1: C1-C2-C4-C5 -69° | 0.00
- 2: C1-C2-C4-C5 170° | 0.96

CC(=O)CC1C=COC=C1

- 1: C1-C2-C4-C5 168°; C2-C4-C5-C6 172° | 0.00
- 2: C1-C2-C4-C5 -86°; C2-C4-C5-C6 172° | 1.73
- 3: C1-C2-C4-C5 -83°; C2-C4-C5-C6 -48° | 2.07
- 4: C1-C2-C4-C5 -90°; C2-C4-C5-C6 70° | 2.09

CC(=O)OC1C=COC=C1

- 1: C1-C2-O4-C5 -179°; C2-O4-C5-C6 -164° | 0.00
- 2: C1-C2-O4-C5 180°; C2-O4-C5-C6 -62° | 3.03

CN(C)C1C=COC=C1

- 1: C1-N2-C4-C5 56° | 0.00
- 2: C1-N2-C4-C5 -60° | 2.60

COC1C=COC=C1

- 1: C1-O2-C3-C4 -62° | 0.00
- 2: C1-O2-C3-C4 -76° | 1.11

CS(=O)(=O)C1C=COC=C1

- 1: C1-S2-C5-C6 -62° | 0.00
- 2: C1-S2-C5-C6 -63° | 2.62